Computed electron affinities of radicals (isolated molecules, 298.15 K, machine-learned potential, ±2 kJ/mol)

| radical | anion | electron affinity (kJ/mol) |
| --- | --- | --- |
| [C]#Cc1cccc(C=O)c1 | [C-]#Cc1cccc(C=O)c1 | 339.3 |
| [C]#Cc1cccc(CC)c1 | [C-]#Cc1cccc(CC)c1 | 304.1 |
| [C]#Cc1cccc(CCl)c1 | [C-]#Cc1cccc(CCl)c1 | 323.1 |
| [C]#Cc1cccc(CO)c1 | [C-]#Cc1cccc(CO)c1 | 318.7 |
| C#Cc1cccc(C[O])c1 | C#Cc1cccc(C[O-])c1 | 223.1 |
| [C]#Cc1cccc(OC(C)=O)c1 | [C-]#Cc1cccc(OC(C)=O)c1 | 324.1 |
| C#Cc1cccc(OC([CH2])=O)c1 | C#Cc1cccc(OC([CH2-])=O)c1 | 223.2 |
| [C]#Cc1cccc(P(C)C)c1 | [C-]#Cc1cccc(P(C)C)c1 | 317.8 |